## Bonds broken and formed, calculated (isolated molecules, 298.15 K, bond dissociation enthalpies in kJ/mol, ±2 kJ/mol)

NC(=O)c1nc([N+](=O)[O-])c[nH]1 + chlorine, ClCl → hydrogen chloride, Cl + NC(=O)c1nc([N+](=O)[O-])c(Cl)[nH]1
Broken: H-C in NC(=O)c1nc([N+](=O)[O-])c[nH]1 515.9, Cl-Cl in chlorine, ClCl 242.0
Formed: H-Cl in hydrogen chloride, Cl 431.1, C-Cl in NC(=O)c1nc([N+](=O)[O-])c(Cl)[nH]1 420.7
ΔH = 757.9 - 851.8 = -93.9 kJ/mol